## Electron affinities of radicals (computed, isolated molecules, 298.15 K, machine-learned potential, ±2 kJ/mol)

radical                  anion                     electron affinity (kJ/mol)
[CH2]S(=O)(=O)CNC(=O)CN  [CH2-]S(=O)(=O)CNC(=O)CN  237.2
CS(=O)(=O)[CH]NC(=O)CN   CS(=O)(=O)[CH-]NC(=O)CN   201.3
CS(=O)(=O)C[N]C(=O)CN    CS(=O)(=O)C[N-]C(=O)CN    357.2
CS(=O)(=O)CNC(=O)[CH]N   CS(=O)(=O)CNC(=O)[CH-]N   166.5